Calculated enthalpies of homolysis (isolated molecules, 298.15 K, from a machine-learned potential, ±0.5 kcal/mol):

**Cc1cscc1C#N**

bond: radicals formed, enthalpy of homolysis (kcal/mol)
C-C: [CH3] (methyl radical) + N#Cc1[c]csc1, 109.1
C-C: Cc1[c]csc1 + [C]#N, 137.1
C-H: [CH2]c1cscc1C#N + [H] (hydrogen atom), 90.8
C-H: Cc1[c]scc1C#N + [H] (hydrogen atom), 118.5
C-H: Cc1cs[c]c1C#N + [H] (hydrogen atom), 119.2

**CC1([Si](C)(C)C)CC1**

C-C: [CH3] (methyl radical) + C[Si](C)(C)[C]1CC1, 91.6
C-Si: C[C]1CC1 + C[Si](C)C, 96.5
C-Si: C[Si](C)C1(C)CC1 + [CH3] (methyl radical), 92.7
C-H: [CH2]C1([Si](C)(C)C)CC1 + [H] (hydrogen atom), 98.5
C-H: [CH2][Si](C)(C)C1(C)CC1 + [H] (hydrogen atom), 101.1
C-H: CC1([Si](C)(C)C)[CH]C1 + [H] (hydrogen atom), 107.3

**CNc1nnc(OC)o1**

C-N: [CH3] (methyl radical) + COc1nnc([NH])o1, 69.5
C-N: C[NH] + COc1nn[c]o1, 113.1
C-O: CNc1nn[c]o1 + C[O] (methoxy radical), 112.8
C-O: CNc1nnc([O])o1 + [CH3] (methyl radical), 50.3
C-H: [CH2]Nc1nnc(OC)o1 + [H] (hydrogen atom), 94.4
N-H: C[N]c1nnc(OC)o1 + [H] (hydrogen atom), 86.2
C-H: [CH2]Oc1nnc(NC)o1 + [H] (hydrogen atom), 100.4

**CCCC (butane)**

C-C: [CH3] (methyl radical) + [CH2]CC, 89.4
C-C: [CH2]C (ethyl radical) + [CH2]C (ethyl radical), 88.1
C-H: [CH2]CCC + [H] (hydrogen atom), 101.3
C-H: C[CH]CC + [H] (hydrogen atom), 98.7